Computed conformers (gas phase, atoms numbered as in the SMILES, hydrogens last, ±0.1 kcal/mol)

**CS(=O)(=O)[C@H]1C=C[C@H]([N+](=O)[O-])C=C1**

| conformer | shape | relative energy (kcal/mol) |
| --- | --- | --- |
| 1 | C1-S2-C5-C6 -64°; C7-C8-N9-O10 118° | 0.00 |
| 2 | C1-S2-C5-C6 59°; C7-C8-N9-O10 168° | 1.19 |

**CC(C)(C)C[Si](C)(C)[C@@H]1CN[C@@H]2S[C@@H](C#N)CC[C@H](N)[C@H]2C1**

| conformer | shape | relative energy (kcal/mol) |
| --- | --- | --- |
| 1 | C1-C2-C5-Si6 -167°; C2-C5-Si6-C7 73°; C5-Si6-C9-C10 -62°; C18-C19-N20-H51 -83° | 0.00 |
| 2 | C1-C2-C5-Si6 173°; C2-C5-Si6-C7 180°; C5-Si6-C9-C10 175°; C18-C19-N20-H51 -82° | 0.14 |
| 3 | C1-C2-C5-Si6 167°; C2-C5-Si6-C7 -179°; C5-Si6-C9-C10 47°; C18-C19-N20-H51 -82° | 1.18 |
| 4 | C1-C2-C5-Si6 72°; C2-C5-Si6-C7 -45°; C5-Si6-C9-C10 -162°; C18-C19-N20-H51 69° | 1.77 |
| 5 | C1-C2-C5-Si6 -170°; C2-C5-Si6-C7 -167°; C5-Si6-C9-C10 -178°; C18-C19-N20-H51 -64° | 1.94 |

**CC(C)(C)C[Si](C)(C)[C@@H]1CN[C@H]2S[C@@H](C#N)CC[C@@H](N)[C@H]2C1**

| conformer | shape | relative energy (kcal/mol) |
| --- | --- | --- |
| 1 | C1-C2-C5-Si6 -68°; C2-C5-Si6-C7 52°; C5-Si6-C9-C10 -51°; C18-C19-N20-H51 -65°; Si6 on C9 equatorial; S13 on C12 equatorial; C19 on C21 axial; hydrogen bond N11-H···N20 2.26 Å | 0.00 |
| 2 | C1-C2-C5-Si6 168°; C2-C5-Si6-C7 -80°; C5-Si6-C9-C10 179°; C18-C19-N20-H51 -66°; Si6 on C9 equatorial; S13 on C12 equatorial; C19 on C21 axial; hydrogen bond N11-H···N20 2.25 Å | 0.16 |
| 3 | C1-C2-C5-Si6 75°; C2-C5-Si6-C7 -46°; C5-Si6-C9-C10 -180°; C18-C19-N20-H51 -175°; Si6 on C9 equatorial; S13 on C12 equatorial; C19 on C21 axial | 0.16 |
| 4 | C1-C2-C5-Si6 -65°; C2-C5-Si6-C7 -66°; C5-Si6-C9-C10 64°; C18-C19-N20-H51 -65°; Si6 on C9 equatorial; S13 on C12 equatorial; C19 on C21 axial; hydrogen bond N11-H···N20 2.26 Å | 0.45 |
| 5 | C1-C2-C5-Si6 75°; C2-C5-Si6-C7 -172°; C5-Si6-C9-C10 -62°; C18-C19-N20-H51 -176°; Si6 on C9 equatorial; S13 on C12 equatorial; C19 on C21 axial | 0.56 |

**CC(C)(C)C[Si](C)(C)[C@@H]1CN[C@H]2S[C@@H](C#N)CC[C@H](N)[C@@H]2C1**

| conformer | shape | relative energy (kcal/mol) |
| --- | --- | --- |
| 1 | C1-C2-C5-Si6 167°; C2-C5-Si6-C7 -69°; C5-Si6-C9-C10 -176°; C18-C19-N20-H51 166°; Si6 on C9 equatorial; S13 on C12 equatorial; C19 on C21 equatorial | 0.00 |
| 2 | C1-C2-C5-Si6 72°; C2-C5-Si6-C7 77°; C5-Si6-C9-C10 67°; C18-C19-N20-H51 166°; Si6 on C9 equatorial; S13 on C12 equatorial; C19 on C21 equatorial | 0.23 |
| 3 | C1-C2-C5-Si6 -50°; C2-C5-Si6-C7 -48°; C5-Si6-C9-C10 174°; C18-C19-N20-H51 179°; Si6 on C9 equatorial; S13 on C12 equatorial; C19 on C21 equatorial | 0.85 |
| 4 | C1-C2-C5-Si6 -175°; C2-C5-Si6-C7 178°; C5-Si6-C9-C10 -52°; C18-C19-N20-H51 52°; Si6 on C9 equatorial; S13 on C12 equatorial; C19 on C21 equatorial | 1.25 |
| 5 | C1-C2-C5-Si6 73°; C2-C5-Si6-C7 79°; C5-Si6-C9-C10 71°; C18-C19-N20-H51 -64°; Si6 on C9 equatorial; S13 on C12 equatorial; C19 on C21 equatorial | 1.58 |

**NC/C(=C/c1ccc(C(F)(F)F)cc1)C1CC1**

| conformer | shape | relative energy (kcal/mol) |
| --- | --- | --- |
| 1 | H18-N1-C2-C3 54°; N1-C2-C3-C4 -121°; C3-C4-C5-C6 147°; C7-C8-C9-F10 21°; C2-C3-C15-C16 62° | 0.00 |
| 2 | H18-N1-C2-C3 58°; N1-C2-C3-C4 3°; C3-C4-C5-C6 41°; C7-C8-C9-F10 -141°; C2-C3-C15-C16 -67° | 0.16 |
| 3 | H18-N1-C2-C3 -71°; N1-C2-C3-C4 116°; C3-C4-C5-C6 38°; C7-C8-C9-F10 -12°; C2-C3-C15-C16 -67° | 0.21 |
| 4 | H18-N1-C2-C3 74°; N1-C2-C3-C4 6°; C3-C4-C5-C6 144°; C7-C8-C9-F10 36°; C2-C3-C15-C16 65° | 0.51 |

**NC/C(=C\c1ccc(C(F)(F)F)cc1)C1CC1**

| conformer | shape | relative energy (kcal/mol) |
| --- | --- | --- |
| 1 | H18-N1-C2-C3 -173°; N1-C2-C3-C4 -100°; C3-C4-C5-C6 -144°; C7-C8-C9-F10 -167°; C2-C3-C15-C16 -90° | 0.00 |
| 2 | H18-N1-C2-C3 170°; N1-C2-C3-C4 94°; C3-C4-C5-C6 144°; C7-C8-C9-F10 79°; C2-C3-C15-C16 -81° | 0.90 |
| 3 | H18-N1-C2-C3 177°; N1-C2-C3-C4 111°; C3-C4-C5-C6 139°; C7-C8-C9-F10 142°; C2-C3-C15-C16 -88° | 1.10 |
| 4 | H18-N1-C2-C3 -173°; N1-C2-C3-C4 -123°; C3-C4-C5-C6 134°; C7-C8-C9-F10 134°; C2-C3-C15-C16 161° | 1.24 |
| 5 | H18-N1-C2-C3 -174°; N1-C2-C3-C4 -121°; C3-C4-C5-C6 -50°; C7-C8-C9-F10 180°; C2-C3-C15-C16 90° | 1.24 |